Effects of one substituent, computed (gas phase, 298.15 K, ±0.5 kcal/mol):

**Bond dissociation enthalpy**

{"substituent": "vinyl", "molecule": "C=CC(O)(O)CCl", "product": "C=C[C](O)O + [CH2]Cl", "bond_dissociation_enthalpy_kcal_per_mol": 72.9}
{"substituent": "4-nitrophenyl", "molecule": "O=[N+]([O-])c1ccc(C(O)(O)CCl)cc1", "product": "O=[N+]([O-])c1ccc([C](O)O)cc1 + [CH2]Cl", "bond_dissociation_enthalpy_kcal_per_mol": 73.9}
{"substituent": "4-pyridyl", "molecule": "OC(O)(CCl)c1ccncc1", "product": "O[C](O)c1ccncc1 + [CH2]Cl", "bond_dissociation_enthalpy_kcal_per_mol": 75.9}
{"substituent": "dimethylamino", "molecule": "CN(C)C(O)(O)CCl", "product": "CN(C)[C](O)O + [CH2]Cl", "bond_dissociation_enthalpy_kcal_per_mol": 84.8}
{"substituent": "difluoromethyl", "molecule": "OC(O)(CCl)C(F)F", "product": "O[C](O)C(F)F + [CH2]Cl", "bond_dissociation_enthalpy_kcal_per_mol": 86.6}
{"substituent": "H", "molecule": "OC(O)CCl", "product": "O[CH]O + [CH2]Cl", "bond_dissociation_enthalpy_kcal_per_mol": 89.6}

{"substituent": "tert-butyl", "molecule": "CC(C)(C)c1ccc(C#N)nn1", "product": "CC(C)(C)c1c[c]c(C#N)nn1 + [H]", "bond_dissociation_enthalpy_kcal_per_mol": 112.2}
{"substituent": "dimethylamino", "molecule": "CN(C)c1ccc(C#N)nn1", "product": "CN(C)c1c[c]c(C#N)nn1 + [H]", "bond_dissociation_enthalpy_kcal_per_mol": 112.3}
{"substituent": "isopropyl", "molecule": "CC(C)c1ccc(C#N)nn1", "product": "CC(C)c1c[c]c(C#N)nn1 + [H]", "bond_dissociation_enthalpy_kcal_per_mol": 112.4}
{"substituent": "aminomethyl", "molecule": "N#Cc1ccc(CN)nn1", "product": "N#Cc1[c]cc(CN)nn1 + [H]", "bond_dissociation_enthalpy_kcal_per_mol": 112.5}
{"substituent": "ethyl", "molecule": "CCc1ccc(C#N)nn1", "product": "CCc1c[c]c(C#N)nn1 + [H]", "bond_dissociation_enthalpy_kcal_per_mol": 112.5}
{"substituent": "benzyl", "molecule": "N#Cc1ccc(Cc2ccccc2)nn1", "product": "N#Cc1[c]cc(Cc2ccccc2)nn1 + [H]", "bond_dissociation_enthalpy_kcal_per_mol": 112.5}
{"substituent": "methyl", "molecule": "Cc1ccc(C#N)nn1", "product": "Cc1c[c]c(C#N)nn1 + [H]", "bond_dissociation_enthalpy_kcal_per_mol": 112.6}
{"substituent": "cyclopropyl", "molecule": "N#Cc1ccc(C2CC2)nn1", "product": "N#Cc1[c]cc(C2CC2)nn1 + [H]", "bond_dissociation_enthalpy_kcal_per_mol": 112.6}
{"substituent": "vinyl", "molecule": "C=Cc1ccc(C#N)nn1", "product": "C=Cc1c[c]c(C#N)nn1 + [H]", "bond_dissociation_enthalpy_kcal_per_mol": 112.6}
{"substituent": "phenyl", "molecule": "N#Cc1ccc(-c2ccccc2)nn1", "product": "N#Cc1[c]cc(-c2ccccc2)nn1 + [H]", "bond_dissociation_enthalpy_kcal_per_mol": 112.6}
{"substituent": "H", "molecule": "N#Cc1cccnn1", "product": "N#Cc1[c]ccnn1 + [H]", "bond_dissociation_enthalpy_kcal_per_mol": 112.8}
{"substituent": "amino", "molecule": "N#Cc1ccc(N)nn1", "product": "N#Cc1[c]cc(N)nn1 + [H]", "bond_dissociation_enthalpy_kcal_per_mol": 112.8}
{"substituent": "ethynyl", "molecule": "C#Cc1ccc(C#N)nn1", "product": "C#Cc1c[c]c(C#N)nn1 + [H]", "bond_dissociation_enthalpy_kcal_per_mol": 112.9}
{"substituent": "methylthio", "molecule": "CSc1ccc(C#N)nn1", "product": "CSc1c[c]c(C#N)nn1 + [H]", "bond_dissociation_enthalpy_kcal_per_mol": 113.0}
{"substituent": "acetyl", "molecule": "CC(=O)c1ccc(C#N)nn1", "product": "CC(=O)c1c[c]c(C#N)nn1 + [H]", "bond_dissociation_enthalpy_kcal_per_mol": 113.1}
{"substituent": "hydroxymethyl", "molecule": "N#Cc1ccc(CO)nn1", "product": "N#Cc1[c]cc(CO)nn1 + [H]", "bond_dissociation_enthalpy_kcal_per_mol": 113.1}
{"substituent": "methoxy", "molecule": "COc1ccc(C#N)nn1", "product": "COc1c[c]c(C#N)nn1 + [H]", "bond_dissociation_enthalpy_kcal_per_mol": 113.1}
{"substituent": "mercapto", "molecule": "N#Cc1ccc(S)nn1", "product": "N#Cc1[c]cc(S)nn1 + [H]", "bond_dissociation_enthalpy_kcal_per_mol": 113.1}
{"substituent": "bromo", "molecule": "N#Cc1ccc(Br)nn1", "product": "N#Cc1[c]cc(Br)nn1 + [H]", "bond_dissociation_enthalpy_kcal_per_mol": 113.1}
{"substituent": "methoxycarbonyl", "molecule": "COC(=O)c1ccc(C#N)nn1", "product": "COC(=O)c1c[c]c(C#N)nn1 + [H]", "bond_dissociation_enthalpy_kcal_per_mol": 113.2}
{"substituent": "chloro", "molecule": "N#Cc1ccc(Cl)nn1", "product": "N#Cc1[c]cc(Cl)nn1 + [H]", "bond_dissociation_enthalpy_kcal_per_mol": 113.3}
{"substituent": "acetoxy", "molecule": "CC(=O)Oc1ccc(C#N)nn1", "product": "CC(=O)Oc1c[c]c(C#N)nn1 + [H]", "bond_dissociation_enthalpy_kcal_per_mol": 113.4}
{"substituent": "acetamido", "molecule": "CC(=O)Nc1ccc(C#N)nn1", "product": "CC(=O)Nc1c[c]c(C#N)nn1 + [H]", "bond_dissociation_enthalpy_kcal_per_mol": 113.4}
{"substituent": "formyl", "molecule": "N#Cc1ccc(C=O)nn1", "product": "N#Cc1[c]cc(C=O)nn1 + [H]", "bond_dissociation_enthalpy_kcal_per_mol": 113.4}
{"substituent": "carbamoyl", "molecule": "N#Cc1ccc(C(N)=O)nn1", "product": "N#Cc1[c]cc(C(N)=O)nn1 + [H]", "bond_dissociation_enthalpy_kcal_per_mol": 113.5}
{"substituent": "methylsulfonyl", "molecule": "CS(=O)(=O)c1ccc(C#N)nn1", "product": "CS(=O)(=O)c1c[c]c(C#N)nn1 + [H]", "bond_dissociation_enthalpy_kcal_per_mol": 113.5}
{"substituent": "hydroxy", "molecule": "N#Cc1ccc(O)nn1", "product": "N#Cc1[c]cc(O)nn1 + [H]", "bond_dissociation_enthalpy_kcal_per_mol": 113.5}
{"substituent": "fluoro", "molecule": "N#Cc1ccc(F)nn1", "product": "N#Cc1[c]cc(F)nn1 + [H]", "bond_dissociation_enthalpy_kcal_per_mol": 113.6}
{"substituent": "trifluoromethyl", "molecule": "N#Cc1ccc(C(F)(F)F)nn1", "product": "N#Cc1[c]cc(C(F)(F)F)nn1 + [H]", "bond_dissociation_enthalpy_kcal_per_mol": 113.7}
{"substituent": "cyano", "molecule": "N#Cc1ccc(C#N)nn1", "product": "N#Cc1[c]cc(C#N)nn1 + [H]", "bond_dissociation_enthalpy_kcal_per_mol": 113.7}
{"substituent": "carboxy", "molecule": "N#Cc1ccc(C(=O)O)nn1", "product": "N#Cc1[c]cc(C(=O)O)nn1 + [H]", "bond_dissociation_enthalpy_kcal_per_mol": 114.1}
{"substituent": "nitro", "molecule": "N#Cc1ccc([N+](=O)[O-])nn1", "product": "N#Cc1[c]cc([N+](=O)[O-])nn1 + [H]", "bond_dissociation_enthalpy_kcal_per_mol": 114.2}

**Proton affinity**

{"substituent": "bromo", "molecule": "N#CCC(N)(O)Br", "product": "N#CCC([NH3+])(O)Br", "proton_affinity_kcal_per_mol": 197.4}
{"substituent": "4-nitrophenyl", "molecule": "N#CCC(N)(O)c1ccc([N+](=O)[O-])cc1", "product": "N#CCC([NH3+])(O)c1ccc([N+](=O)[O-])cc1", "proton_affinity_kcal_per_mol": 202.0}
{"substituent": "H", "molecule": "N#CCC(N)O", "product": "N#CCC([NH3+])O", "proton_affinity_kcal_per_mol": 204.5}
{"substituent": "methyl", "molecule": "CC(N)(O)CC#N", "product": "CC([NH3+])(O)CC#N", "proton_affinity_kcal_per_mol": 208.4}
{"substituent": "isopropenyl", "molecule": "C=C(C)C(N)(O)CC#N", "product": "C=C(C)C([NH3+])(O)CC#N", "proton_affinity_kcal_per_mol": 209.7}
{"substituent": "acetamido", "molecule": "CC(=O)NC(N)(O)CC#N", "product": "CC(=O)NC([NH3+])(O)CC#N", "proton_affinity_kcal_per_mol": 210.9}
{"substituent": "2-oxopropyl", "molecule": "CC(=O)CC(N)(O)CC#N", "product": "CC(=O)CC([NH3+])(O)CC#N", "proton_affinity_kcal_per_mol": 214.8}